# Calculated geometry (isolated molecules, Å, at the energy minimum)

## c1ncc2c(n1)C[C@@H]2OCN1CC[C@H]2CCCC[C@H]21, C15H21N3O

40
C15H21N3O
H -1.155 -2.578 -3.346
H -0.574 1.010 -3.139
C -0.825 0.687 1.302
C 1.566 0.905 1.131
H -0.838 0.224 4.600
H 1.957 -0.720 2.537
C 0.234 0.361 -2.783
C 1.516 -0.643 -4.114
H -2.923 1.437 3.966
C 1.634 0.709 -3.447
H 1.113 0.662 3.237
C -0.952 -1.239 3.012
C -0.141 -0.535 1.928
O 0.216 0.251 -1.393
C 0.175 1.543 -0.755
H -3.205 0.278 2.678
N 0.272 1.426 0.647
H -0.316 -1.958 3.533
H 2.027 -3.243 -5.873
H -1.744 -1.818 2.529
N 0.411 -3.004 -4.636
H 1.008 2.145 -1.131
C -1.514 1.574 2.337
H -1.556 0.371 0.553
H -0.746 2.074 2.932
C -0.237 -2.200 -3.774
H 1.660 1.573 -4.108
H 2.239 1.728 1.372
H -0.767 2.028 -1.029
C -2.422 0.773 3.261
C 1.549 -2.564 -5.180
H -2.229 -0.839 4.697
C 0.319 -0.970 -3.501
H -2.063 2.362 1.817
N 2.180 -1.392 -4.977
C 1.210 0.048 2.341
H 2.432 0.774 -2.709
H 0.053 -1.243 1.117
H 2.037 0.282 0.366
C -1.603 -0.278 4.001

Rotational constants (GHz): 0.896, 0.167, 0.158

## c1ncc2c(n1)CC[C@@H]1C[C@@H](CC[C@@H]3CCCS3)C[C@@H]21, C17H24N2S

44
C17H24N2S
H 1.200 -3.989 -0.866
C 3.990 -2.874 -2.161
H -2.913 3.471 -1.549
C -2.283 1.054 -0.093
H -0.189 6.584 0.594
H -1.217 -1.426 1.688
C 0.144 3.493 1.459
H 4.252 -3.160 -3.177
H 0.850 2.868 1.994
H -4.040 1.881 0.794
C -1.850 3.823 0.226
H -0.897 -2.664 -0.432
H 5.042 -4.279 -0.884
H -1.707 1.184 -1.019
C -3.104 3.368 -0.478
C -1.060 -0.878 0.756
H -3.899 4.077 -0.246
H 1.674 -1.366 0.591
H 3.600 -4.931 -1.669
C -1.012 2.944 0.920
N 0.459 4.786 1.352
S 2.272 -2.263 -2.143
C -0.292 -1.782 -0.200
C -0.421 5.531 0.686
H 0.261 0.390 1.995
H 4.657 -2.078 -1.836
H -2.707 -1.005 -0.707
C -2.436 -0.436 0.183
H 2.977 -4.448 0.689
H -4.218 1.575 -0.927
H 3.626 -2.813 0.527
H -0.137 -1.249 -1.144
C -3.519 1.927 -0.167
C 4.021 -4.047 -1.189
C 3.147 -3.633 -0.016
H 0.413 0.653 0.259
H 0.886 -2.778 1.292
H -3.226 -0.589 0.922
H -1.981 1.388 1.979
N -1.550 5.123 0.113
C -1.392 1.502 1.059
C -0.299 0.439 1.062
C 1.825 -3.136 -0.591
C 1.052 -2.233 0.355

Rotational constants (GHz): 0.601, 0.129, 0.117

## c1ncc2c(n1)CC[C@@H]1C[C@@H](CC[C@H]3CCCS3)C[C@@H]21, C17H24N2S

44
C17H24N2S
H -3.793 2.533 -4.418
H 1.206 1.624 1.056
C -0.666 1.379 0.062
H -2.294 4.745 -4.537
C 2.257 -2.590 0.050
H 0.279 0.473 2.886
H 2.181 -0.898 2.146
C 0.575 0.795 0.726
H 2.451 0.142 -0.206
C 1.183 -1.256 1.860
C -1.581 2.976 -1.693
H 0.322 2.012 -1.750
S -2.481 1.657 -2.599
C -2.477 4.112 -3.668
C 1.244 -3.754 2.090
N 1.016 -4.889 2.762
H -1.056 4.997 -2.264
C 1.221 -1.528 0.361
C 0.893 -2.510 2.627
H 1.052 -0.064 -1.253
H -0.022 -1.605 4.350
H -1.313 1.823 0.825
H -2.094 2.353 -4.877
C 0.214 -0.083 1.951
C -2.768 2.676 -4.085
H 3.227 -2.253 0.426
H -0.390 3.735 -3.306
C 0.290 -2.529 3.878
C 0.443 -4.774 3.957
C -1.274 4.040 -2.740
H 2.697 -4.592 0.800
H -0.811 -0.453 1.856
H -1.236 0.562 -0.394
H 2.366 -2.743 -1.025
H -2.267 3.385 -0.947
H -3.333 4.518 -3.127
H 0.269 -5.696 4.496
C 1.393 -0.130 -0.219
H 1.109 -4.420 0.104
N 0.056 -3.651 4.561
H 0.178 3.265 -0.520
C -0.348 2.429 -0.994
H 0.231 -1.909 0.075
C 1.854 -3.907 0.718

Rotational constants (GHz): 0.831, 0.110, 0.108